# Geometry, computed (isolated molecules, Å, at the energy minimum)

## N[C@H]1CN(B(O)O)[C@@H]2OCC[C@]12C=O, C7H13BN2O4

Rotational constants (GHz): 1.126, 0.547, 0.441

27
N[C@H]1CN(B(O)O)[C@@H]2OCC[C@]12C=O
N 2.820 -0.110 0.148
C 1.425 0.216 -0.061
C 0.894 -0.338 -1.375
N -0.544 -0.271 -1.210
B -1.491 -0.089 -2.256
O -2.829 0.058 -2.009
O -1.028 -0.050 -3.544
C -0.908 -0.525 0.165
O -1.897 0.365 0.653
C -1.209 1.478 1.231
C -0.047 0.835 1.970
C 0.378 -0.263 0.996
C 0.855 -1.523 1.663
O 1.077 -1.635 2.843
H 3.166 0.264 1.020
H 2.979 -1.109 0.156
H 1.348 1.305 -0.100
H 1.248 -1.368 -1.516
H 1.216 0.241 -2.236
H -2.995 0.205 -1.072
H -1.740 0.142 -4.156
H -1.326 -1.527 0.298
H -1.913 2.003 1.870
H -0.864 2.153 0.443
H -0.384 0.398 2.907
H 0.762 1.532 2.185
H 1.006 -2.385 0.986

## N[C@H]1CN(B(O)O)[C@@H]2OCC[C@@]12C=O, C7H13BN2O4

Rotational constants (GHz): 0.972, 0.609, 0.498

27
N[C@H]1CN(B(O)O)[C@@H]2OCC[C@@]12C=O
N 1.441 0.230 2.305
C 1.089 0.879 1.054
C 1.837 0.200 -0.143
N 0.830 -0.583 -0.882
B 1.032 -1.310 -2.081
O 0.032 -2.029 -2.679
O 2.277 -1.268 -2.650
C -0.327 -0.618 -0.052
O -1.595 -0.774 -0.638
C -2.495 -0.286 0.400
C -1.655 0.585 1.389
C -0.379 0.751 0.587
C -0.600 1.789 -0.503
O -1.568 2.508 -0.552
H 0.968 0.671 3.083
H 1.176 -0.747 2.304
H 1.393 1.921 1.139
H 2.632 -0.431 0.256
H 2.296 0.935 -0.804
H -0.822 -1.892 -2.259
H 2.292 -1.747 -3.480
H -0.224 -1.386 0.737
H -3.263 0.295 -0.101
H -2.946 -1.142 0.901
H -2.156 1.523 1.605
H -1.467 0.044 2.316
H 0.202 1.881 -1.253

## Nc1ccc([C@H](N)CC(=O)O)cc1, C9H12N2O2

Rotational constants (GHz): 2.229, 0.336, 0.330

25
Nc1ccc([C@H](N)CC(=O)O)cc1
N 1.930 -1.977 3.436
C 1.237 -1.340 2.402
C 0.989 -2.003 1.198
C 0.248 -1.395 0.196
C -0.271 -0.111 0.365
C -1.045 0.567 -0.739
N -1.953 -0.384 -1.380
C -0.083 1.106 -1.793
C -0.770 1.906 -2.864
O -1.950 2.143 -2.927
O 0.104 2.362 -3.783
C -0.025 0.543 1.568
C 0.719 -0.057 2.577
H 2.381 -1.347 4.077
H 2.564 -2.693 3.124
H 1.375 -3.005 1.053
H 0.055 -1.924 -0.728
H -1.575 1.422 -0.303
H -2.533 -0.823 -0.676
H -2.568 0.121 -2.005
H 0.445 0.280 -2.271
H 0.674 1.745 -1.335
H -0.416 2.860 -4.426
H -0.424 1.537 1.726
H 0.890 0.467 3.509

## CO[C@H]1C[C@H]1/C=C/C(C)(C)C, C10H18O

Rotational constants (GHz): 1.931, 0.532, 0.477

29
CO[C@H]1C[C@H]1/C=C/C(C)(C)C
C 1.323 -0.283 3.080
O 1.903 0.855 2.471
C 0.961 1.859 2.284
C 1.220 2.805 1.173
C 0.072 1.813 1.059
C 0.194 0.690 0.115
C -0.830 0.191 -0.581
C -0.788 -0.954 -1.559
C -1.261 -0.444 -2.924
C -1.753 -2.040 -1.074
C 0.608 -1.546 -1.700
H 0.904 -0.031 4.059
H 2.115 -1.015 3.208
H 0.532 -0.701 2.453
H 0.521 2.238 3.201
H 2.089 2.591 0.569
H 0.989 3.849 1.312
H -0.925 2.214 1.182
H 1.186 0.267 0.008
H -1.812 0.642 -0.449
H -1.294 -1.261 -3.646
H -2.261 -0.013 -2.853
H -0.587 0.325 -3.302
H -1.790 -2.864 -1.788
H -2.762 -1.642 -0.964
H -1.436 -2.435 -0.108
H 0.589 -2.367 -2.418
H 1.320 -0.802 -2.059
H 0.972 -1.938 -0.750

## CO[C@H]1C[C@@H]1/C=C\C(C)(C)C, C10H18O

Rotational constants (GHz): 1.951, 0.530, 0.479

29
CO[C@H]1C[C@@H]1/C=C\C(C)(C)C
C 1.955 -2.888 -1.123
O 0.810 -2.866 -1.952
C 0.453 -1.564 -2.281
C -0.982 -1.321 -2.549
C -0.351 -0.769 -1.277
C -0.129 0.685 -1.189
C -0.144 1.529 -0.149
C -0.390 1.347 1.329
C 0.819 1.929 2.072
C -1.633 2.164 1.699
C -0.595 -0.092 1.788
H 2.170 -3.929 -0.902
H 2.814 -2.441 -1.630
H 1.775 -2.344 -0.193
H 1.192 -1.024 -2.865
H -1.643 -2.166 -2.437
H -1.245 -0.614 -3.321
H -0.593 -1.321 -0.385
H 0.081 1.141 -2.154
H 0.054 2.567 -0.402
H 0.985 2.969 1.790
H 0.655 1.891 3.150
H 1.723 1.366 1.840
H -1.514 3.209 1.411
H -2.516 1.771 1.194
H -1.805 2.126 2.777
H -0.720 -0.107 2.872
H 0.263 -0.717 1.543
H -1.489 -0.531 1.346

## COC(=O)[C@H]1Cc2ccccc2[C@]1(C)B(O)O, C12H15BO4

Rotational constants (GHz): 0.744, 0.377, 0.277

32
COC(=O)[C@H]1Cc2ccccc2[C@]1(C)B(O)O
C 1.672 1.860 3.487
O 1.357 0.862 2.505
C 1.418 1.282 1.244
O 1.726 2.422 0.955
C 1.062 0.236 0.224
C 0.953 -1.209 0.725
C 0.036 -1.831 -0.291
C -0.183 -3.180 -0.537
C -1.122 -3.545 -1.498
C -1.832 -2.568 -2.191
C -1.612 -1.215 -1.943
C -0.663 -0.849 -0.993
C -0.293 0.543 -0.508
C -1.369 1.010 0.498
B -0.160 1.660 -1.639
O -1.032 1.628 -2.690
O 0.737 2.675 -1.589
H 0.967 2.684 3.423
H 2.678 2.236 3.328
H 1.593 1.357 4.444
H 1.853 0.285 -0.529
H 1.925 -1.696 0.787
H 0.505 -1.247 1.719
H 0.366 -3.936 0.007
H -1.299 -4.590 -1.709
H -2.558 -2.862 -2.936
H -2.155 -0.460 -2.492
H -1.130 1.989 0.916
H -1.468 0.296 1.318
H -2.334 1.083 -0.002
H -0.888 2.381 -3.268
H 1.250 2.700 -0.764